# Electron affinities of radicals (calculated, isolated molecules, 298.15 K, ±0.5 kcal/mol)

{"radical": "C=C(C)[CH]C(=O)S", "anion": "C=C(C)[CH-]C(=O)S", "electron_affinity_kcal_per_mol": 50.4}
{"radical": "CC#C[CH]C(=O)S", "anion": "CC#C[CH-]C(=O)S", "electron_affinity_kcal_per_mol": 51.7}
{"radical": "C=C(C)CC(=O)[S]", "anion": "C=C(C)CC(=O)[S-]", "electron_affinity_kcal_per_mol": 66.9}
{"radical": "CC#CCC(=O)[S]", "anion": "CC#CCC(=O)[S-]", "electron_affinity_kcal_per_mol": 67.1}
{"radical": "CCC(=O)OP([O])(=O)O", "anion": "CCC(=O)OP(=O)([O-])O", "electron_affinity_kcal_per_mol": 107.9}
{"radical": "NCC(=O)OP([O])(=O)O", "anion": "NCC(=O)OP(=O)([O-])O", "electron_affinity_kcal_per_mol": 108.0}
{"radical": "[O]P(=O)(O)OC(=O)CF", "anion": "O=C(CF)OP(=O)([O-])O", "electron_affinity_kcal_per_mol": 115.8}
{"radical": "[O]P(=O)(O)OC(=O)CO", "anion": "O=C(CO)OP(=O)([O-])O", "electron_affinity_kcal_per_mol": 117.3}